# Computed vibrations (isolated molecules, harmonic)

## [SiH3]/C=C\OCBr, C3H7BrOSi

Frequencies (harmonic, cm-1): 18, 58, 94, 113, 274, 344, 371, 566, 616, 673, 683, 742, 785, 932, 946, 948, 965, 969, 1015, 1165, 1210, 1294, 1332, 1395, 1503, 1665, 2256, 2257, 2259, 3094, 3158, 3191, 3204
Zero-point energy: 57.3 kcal/mol
Entropy at 298.15 K (vibrations below 60 cm^-1 counted as 60): 389.8 J/(mol K)
Rotational constants (GHz): 5.674, 0.601, 0.599

## [SiH3]/C=C/OCOc1ccccc1, C9H12O2Si

Frequencies (harmonic, cm-1): 26, 49, 82, 105, 143, 164, 196, 255, 265, 338, 380, 419, 510, 522, 562, 616, 638, 665, 678, 702, 766, 797, 825, 836, 869, 907, 952, 953, 971, 980, 982, 990, 998, 1017, 1046, 1089, 1104, 1142, 1171, 1196, 1202, 1252, 1275, 1320, 1352, 1360, 1380, 1446, 1493, 1520, 1535, 1640, 1648, 1654, 2244, 2248, 2250, 3069, 3132, 3175, 3186, 3191, 3193, 3206, 3213, 3225
Zero-point energy: 117.7 kcal/mol
Entropy at 298.15 K (vibrations below 60 cm^-1 counted as 60): 457.4 J/(mol K)
Rotational constants (GHz): 1.803, 0.352, 0.330

## [SiH3]/C=C\OCOc1ccccc1, C9H12O2Si

Frequencies (harmonic, cm-1): 18, 39, 49, 69, 110, 128, 198, 264, 318, 342, 410, 421, 508, 527, 564, 616, 641, 678, 695, 703, 746, 767, 790, 796, 837, 909, 944, 949, 965, 970, 980, 989, 999, 1017, 1046, 1093, 1104, 1121, 1169, 1172, 1197, 1242, 1259, 1322, 1354, 1360, 1390, 1447, 1493, 1521, 1535, 1640, 1652, 1664, 2246, 2251, 2255, 3064, 3129, 3150, 3186, 3193, 3193, 3206, 3213, 3226
Zero-point energy: 117.3 kcal/mol
Entropy at 298.15 K (vibrations below 60 cm^-1 counted as 60): 465.2 J/(mol K)
Rotational constants (GHz): 1.387, 0.451, 0.381

## [SiH3]/C=C\OCc1ccncc1, C8H11NOSi

Frequencies (harmonic, cm-1): 25, 30, 67, 94, 117, 188, 228, 321, 336, 382, 409, 481, 557, 614, 672, 678, 690, 738, 744, 794, 808, 826, 890, 947, 953, 964, 968, 975, 990, 1006, 1008, 1056, 1090, 1108, 1146, 1220, 1232, 1245, 1268, 1321, 1354, 1386, 1408, 1446, 1496, 1532, 1612, 1649, 1659, 2239, 2254, 2257, 3028, 3104, 3135, 3172, 3176, 3189, 3193, 3209
Zero-point energy: 106.8 kcal/mol
Entropy at 298.15 K (vibrations below 60 cm^-1 counted as 60): 443.7 J/(mol K)
Rotational constants (GHz): 2.171, 0.471, 0.417

## [SiH3]CO/C=C/c1ccccc1, C9H12OSi

Frequencies (harmonic, cm-1): 34, 49, 81, 110, 152, 179, 200, 260, 317, 408, 409, 487, 515, 542, 604, 628, 658, 704, 760, 796, 829, 853, 887, 890, 924, 938, 959, 961, 962, 984, 991, 1002, 1017, 1051, 1100, 1172, 1189, 1202, 1242, 1261, 1306, 1320, 1338, 1362, 1366, 1482, 1483, 1533, 1624, 1652, 1693, 2255, 2270, 2274, 2999, 3046, 3171, 3178, 3188, 3192, 3196, 3205, 3208
Zero-point energy: 113.9 kcal/mol
Entropy at 298.15 K (vibrations below 60 cm^-1 counted as 60): 444.9 J/(mol K)
Rotational constants (GHz): 4.028, 0.312, 0.292